Enthalpies of isomers (computed, isolated molecules, 298.15 K):

C9H12O3S (±0.2 kcal/mol):

{"isomer": "C#C[C@@H]1C[C@@H](S(C)(=O)=O)CCC1=O", "relative_enthalpy_kcal_per_mol": 0.0}
{"isomer": "C#C[C@@H]1C[C@H](S(C)(=O)=O)CCC1=O", "relative_enthalpy_kcal_per_mol": 1.7}

C6H8N2O (±0.4 kcal/mol):

{"isomer": "NC(=O)N1C=CC=CC1", "relative_enthalpy_kcal_per_mol": 0.0}
{"isomer": "NC(=O)C1C=CNC=C1", "relative_enthalpy_kcal_per_mol": 2.8}
{"isomer": "N#C[C@@H]1CC[C@H]1C(N)=O", "relative_enthalpy_kcal_per_mol": 4.6}
{"isomer": "CC(=O)N1C=CNC=C1", "relative_enthalpy_kcal_per_mol": 14.3}
{"isomer": "C1=CN([C@@H]2CO2)C=CN1", "relative_enthalpy_kcal_per_mol": 60.5}

C9H7ClO (±0.5 kcal/mol):

{"isomer": "CC(=C=O)c1ccc(Cl)cc1", "relative_enthalpy_kcal_per_mol": 0.0}
{"isomer": "O=C=C(CCl)c1ccccc1", "relative_enthalpy_kcal_per_mol": 2.0}
{"isomer": "O=C=CCc1ccc(Cl)cc1", "relative_enthalpy_kcal_per_mol": 3.4}
{"isomer": "O=C=C(Cl)Cc1ccccc1", "relative_enthalpy_kcal_per_mol": 10.6}
{"isomer": "OC=C=Cc1ccc(Cl)cc1", "relative_enthalpy_kcal_per_mol": 22.1}
{"isomer": "ClC=C=COc1ccccc1", "relative_enthalpy_kcal_per_mol": 36.0}
{"isomer": "OC1=C[C@@H]1c1ccc(Cl)cc1", "relative_enthalpy_kcal_per_mol": 41.1}
{"isomer": "Cl[C@@H]1C=C1Oc1ccccc1", "relative_enthalpy_kcal_per_mol": 48.5}

C9H11FN2 (±0.5 kcal/mol):

{"isomer": "Nc1ccc(C/N=C/CF)cc1", "relative_enthalpy_kcal_per_mol": 0.0}
{"isomer": "C/N=C(/CF)Cc1ccncc1", "relative_enthalpy_kcal_per_mol": 4.9}
{"isomer": "Nc1ccc([C@@H]2N[C@H]2CF)cc1", "relative_enthalpy_kcal_per_mol": 7.4}
{"isomer": "NC[C@@H]1N[C@@H]1c1ccc(F)cc1", "relative_enthalpy_kcal_per_mol": 10.5}